**Enthalpies of isomers of C5H10ClN, computed (isolated molecules, 298.15 K, machine-learned potential, ±0.014 eV)**

isomer       ΔH relative to the lowest isomer listed (eV)
NCC/C=C/CCl  0.097
CCC/C=N/CCl  0.016
CCC/N=C/CCl  0.000